# Enthalpies of isomers, calculated (gas phase, 298.15 K, machine-learned potential, ±0.017 eV)

## C4H8N2O4

isomer	enthalpy above the lowest of these (eV)
CC(=O)N[C@H](NO)C(=O)O	1.799
N[C@H](NCC(=O)O)C(=O)O	0.448
CONC(=O)NOC(C)=O	3.865
NC(=O)N[C@H](CO)C(=O)O	0.000
NCNC(C(=O)O)C(=O)O	0.372
O=C(O)CNC(=O)NCO	0.129

## C2H8O3SSi

isomer	enthalpy above the lowest of these (eV)
CO[SiH2]S(C)(=O)=O	0.982
CS(=O)(=O)OC[SiH3]	1.954
CS(=O)(=O)C[SiH2]O	0.000
CS(=O)(=O)CO[SiH3]	1.115